Computed conformers (gas phase, atoms numbered as in the SMILES, hydrogens last, ±0.1 kcal/mol):

**C#CN1CC[C@@H](Br)C1**

{"conformer": "1", "shape": "differs in other angles", "delta_e_kcal_per_mol": 0.00}
{"conformer": "2", "shape": "differs in other angles", "delta_e_kcal_per_mol": 0.22}

**C#CN1CC[C@@H](C(=O)O)C1**

{"conformer": "1", "shape": "C5-C6-C7-O8 -4°; C6-C7-O9-H17 -180°", "delta_e_kcal_per_mol": 0.00}
{"conformer": "2", "shape": "C5-C6-C7-O8 103°; C6-C7-O9-H17 178°", "delta_e_kcal_per_mol": 0.40}
{"conformer": "3", "shape": "C5-C6-C7-O8 14°; C6-C7-O9-H17 -178°", "delta_e_kcal_per_mol": 0.48}
{"conformer": "4", "shape": "C5-C6-C7-O8 7°; C6-C7-O9-H17 -178°", "delta_e_kcal_per_mol": 0.58}
{"conformer": "5", "shape": "C5-C6-C7-O8 153°; C6-C7-O9-H17 -177°", "delta_e_kcal_per_mol": 1.17}

**C#CN1CC[C@@H](C(=O)OC)C1**

{"conformer": "1", "shape": "C5-C6-C7-O8 -6°; C6-C7-O9-C10 -179°", "delta_e_kcal_per_mol": 0.00}
{"conformer": "2", "shape": "C5-C6-C7-O8 2°; C6-C7-O9-C10 -179°", "delta_e_kcal_per_mol": 0.47}
{"conformer": "3", "shape": "C5-C6-C7-O8 107°; C6-C7-O9-C10 178°", "delta_e_kcal_per_mol": 0.50}
{"conformer": "4", "shape": "C5-C6-C7-O8 5°; C6-C7-O9-C10 -179°", "delta_e_kcal_per_mol": 0.54}
{"conformer": "5", "shape": "C5-C6-C7-O8 2°; C6-C7-O9-C10 -179°", "delta_e_kcal_per_mol": 0.63}